**Calculated reaction enthalpies from bond strengths (isolated molecules, 298.15 K, bond dissociation enthalpies in kcal/mol, ±0.6 kcal/mol)**

CCCNS(=O)(=O)CC(=O)OC + CCl (chloromethane) -> C (methane) + COC(=O)CS(=O)(=O)NCC(C)Cl; broken H-C in CCCNS(=O)(=O)CC(=O)OC 99.4, C-Cl in CCl (chloromethane) 83.6; formed H-C in C (methane) 104.7, C-Cl in COC(=O)CS(=O)(=O)NCC(C)Cl 85.4; ΔH 183.0 - 190.1 = -7.1 kcal/mol

CCCNS(=O)(=O)CC(C)(C)C + O (water) -> CCCNS(=O)(=O)CO + CC(C)C (isobutane); broken C-C in CCCNS(=O)(=O)CC(C)(C)C 88.3, O-H in O (water) 118.6; formed C-O in CCCNS(=O)(=O)CO 96.5, C-H in CC(C)C (isobutane) 96.8; ΔH 206.9 - 193.3 = 13.6 kcal/mol

CCCNS(=O)(=O)CC(C)=O + ClCl (chlorine) -> Cl (hydrogen chloride) + CC(=O)CS(=O)(=O)NCC(C)Cl; broken H-C in CCCNS(=O)(=O)CC(C)=O 99.4, Cl-Cl in ClCl (chlorine) 57.8; formed H-Cl in Cl (hydrogen chloride) 103.0, C-Cl in CC(=O)CS(=O)(=O)NCC(C)Cl 85.4; ΔH 157.2 - 188.4 = -31.2 kcal/mol